Computed forces (±0.009 eV/Å), one bond to hydrogen stretched or pressed. Atoms in the order of the SMILES, hydrogens last

| molecule | bond | relaxed length (Å) | length (Å) | force on H, away from its neighbour (eV/Å) | energy above the relaxed shape (eV) |
| --- | --- | --- | --- | --- | --- |
| C#CCN(CC#N)C(=O)O | C5–H15 | 1.09 | 1.31 | -4.08 | 0.54 |
| N#CCOC(=O)CC(=O)O | C7–H14 | 1.08 | 1.30 | -4.03 | 0.54 |